# Electron affinities of radicals (calculated, gas phase, 298.15 K, ±2 kJ/mol)

radical: anion | electron affinity (kJ/mol)
CC(C)CC=CC(=O)[CH]C#N: CC(C)CC=CC(=O)[CH-]C#N | 284.5
CC(C)(C)c1cccc(C([O])=O)n1: CC(C)(C)c1cccc(C(=O)[O-])n1 | 342.6